## Geometry, computed (isolated molecules, Å, at the energy minimum)

### Sc1nccc(C2CC2)n1, C7H8N2S

Rotational constants (GHz): 1.935, 0.849, 0.619

18
Sc1nccc(C2CC2)n1
H -0.61 3.31 -0.47
H -0.57 -3.16 -1.63
H -0.90 2.11 0.88
H 1.52 1.64 1.03
H -0.05 -0.85 -2.44
H 0.42 1.50 -1.85
N -0.10 -0.36 0.88
C 1.18 2.14 0.14
C -0.38 -1.62 1.19
C 0.32 1.32 -0.79
C -0.14 -1.07 -1.39
C -0.28 2.43 0.05
C -0.43 -2.34 -0.94
N -0.55 -2.65 0.36
H 1.87 2.84 -0.32
H -0.79 -3.23 2.77
C 0.02 -0.08 -0.42
S -0.52 -1.92 2.92

### C=C/C=C(/CN)C(=O)C(=C)C, C9H13NO

Rotational constants (GHz): 1.125, 0.955, 0.644

24
C=C/C=C(/CN)C(=O)C(=C)C
H -0.33 -2.86 -2.04
H -0.63 -1.42 -2.97
C -0.06 2.16 -0.53
H 1.01 -2.10 -2.93
C -0.61 0.18 0.90
H -2.01 -0.70 2.22
H -0.32 2.12 1.61
H -0.10 1.59 -1.45
N -0.17 -1.51 2.69
H 0.81 -1.31 2.61
C -0.72 -0.81 -0.22
C 0.22 3.47 -0.60
C 0.11 -1.91 -2.35
H -0.36 -2.32 2.12
H 1.85 -0.06 0.04
C -0.32 1.48 0.72
H 0.40 3.97 -1.54
H 0.26 4.08 0.30
O -1.74 -1.46 -0.33
C 1.66 -0.65 -0.84
H -0.89 0.42 2.99
C -0.97 -0.38 2.25
C 0.42 -1.08 -1.14
H 2.50 -0.90 -1.48

### CC(=O)c1ccc2ccc(F)nc2c1, C11H8FNO

Rotational constants (GHz): 1.720, 0.393, 0.321

22
CC(=O)c1ccc2ccc(F)nc2c1
H -2.76 2.63 -2.71
C 1.82 -0.35 -0.62
C -0.23 0.79 -1.20
H 2.94 -1.91 1.33
O -0.40 2.02 -3.20
C 1.23 -0.81 0.58
H -1.84 0.59 0.22
C -2.39 2.02 -1.89
N -0.74 -0.88 2.01
C 1.11 0.43 -1.49
C -0.82 0.34 -0.04
F -0.68 -2.02 3.93
C -0.06 -1.61 2.82
H 2.85 -0.62 -0.84
C -0.96 1.64 -2.18
H -2.45 2.59 -0.96
C 1.28 -2.03 2.65
H -3.01 1.13 -1.78
H 1.55 0.80 -2.41
C 1.92 -1.63 1.52
C -0.11 -0.46 0.87
H 1.74 -2.65 3.40